Calculated reaction enthalpies from bond strengths (isolated molecules, 298.15 K, bond dissociation enthalpies in kcal/mol, ±0.6 kcal/mol)

NC(C(=O)O)c1ccc(Cl)cc1 + N (ammonia) -> NCl + NC(C(=O)O)c1ccccc1; broken Cl-C in NC(C(=O)O)c1ccc(Cl)cc1 97.0, N-H in N (ammonia) 107.2; formed Cl-N in NCl 61.3, C-H in NC(C(=O)O)c1ccccc1 113.0; ΔH 204.2 - 174.3 = 29.9 kcal/mol